Computed geometry (gas phase, Å, at the energy minimum):

**O=C(O)/C=N\C(=O)CCC(=O)O, C6H7NO5**

19
O=C(O)/C=N\C(=O)CCC(=O)O
O -1.9052 -0.5772 -1.4256
C -2.6960 0.2146 -0.9897
O -3.9938 0.2552 -1.3186
C -2.3552 1.3127 -0.0198
N -1.2795 1.3451 0.6428
C -0.3251 0.3001 0.5985
O -0.4247 -0.6537 1.3265
C 0.8537 0.5765 -0.2980
C 1.8377 -0.5743 -0.2598
C 2.5370 -0.6573 1.0695
O 2.6659 0.2535 1.8445
O 3.0594 -1.8788 1.2840
H -4.1540 -0.4701 -1.9363
H -3.0824 2.1097 0.0928
H 1.3228 1.5018 0.0371
H 0.4806 0.7374 -1.3092
H 2.6103 -0.4349 -1.0177
H 1.3468 -1.5231 -0.4622
H 3.5015 -1.8372 2.1413

Rotational constants (GHz): 2.560, 0.438, 0.414

**COC(=O)COC(=O)[C@@H](O)S, C5H8O5S**

19
COC(=O)COC(=O)[C@@H](O)S
C -2.1590 -1.8908 -2.0152
O -1.8578 -0.5153 -1.7360
C -0.7245 -0.3223 -1.0604
O 0.0259 -1.1909 -0.7076
C -0.5232 1.1587 -0.8173
O 0.6919 1.3911 -0.1254
C 0.6798 0.9966 1.1532
O -0.2978 0.6094 1.7388
C 2.0440 1.0594 1.8013
O 1.9139 1.0993 3.1826
S 3.0288 -0.3532 1.1703
H -3.0822 -1.8758 -2.5811
H -2.2843 -2.4390 -1.0857
H -1.3567 -2.3392 -2.5939
H -0.4380 1.6749 -1.7686
H -1.3753 1.5474 -0.2638
H 2.5778 1.9513 1.4845
H 1.1476 0.5588 3.4086
H 1.9890 -1.1204 0.8157

Rotational constants (GHz): 1.948, 0.514, 0.466

**C/N=C(/Cc1ccc(C#N)cc1)C(C)C, C13H16N2**

31
C/N=C(/Cc1ccc(C#N)cc1)C(C)C
C 0.2264 3.4441 1.1296
N -0.7227 2.3447 1.0087
C -0.3149 1.1466 1.1730
C -1.3584 0.0619 1.0077
C -1.1966 -0.6868 -0.2931
C -0.9668 -2.0604 -0.3195
C -0.7982 -2.7331 -1.5230
C -0.8618 -2.0248 -2.7222
C -0.6827 -2.7107 -3.9690
N -0.5365 -3.2656 -4.9753
C -1.1023 -0.6477 -2.7101
C -1.2673 0.0095 -1.5022
C 1.1213 0.7494 1.4720
C 1.2322 -0.4736 2.3777
C 1.9048 0.5223 0.1737
H 1.1412 3.2879 0.5554
H 0.5036 3.5988 2.1742
H -0.2520 4.3521 0.7740
H -2.3274 0.5583 1.0256
H -1.3193 -0.6425 1.8382
H -0.9177 -2.6123 0.6100
H -0.6171 -3.7980 -1.5391
H -1.1559 -0.1075 -3.6442
H -1.4452 1.0768 -1.4847
H 1.5787 1.5898 1.9963
H 2.2740 -0.6306 2.6557
H 0.6540 -0.3525 3.2936
H 0.8892 -1.3755 1.8709
H 2.9581 0.3547 0.3995
H 1.8297 1.3772 -0.4971
H 1.5294 -0.3524 -0.3565

Rotational constants (GHz): 1.213, 0.315, 0.297

**CC(C)N1CCO[C@@H](C#N)C1, C8H14N2O**

25
CC(C)N1CCO[C@@H](C#N)C1
C 1.4580 -0.2956 -2.0592
C 0.3349 -0.8722 -1.2119
C 0.7224 -2.2388 -0.6480
N -0.0982 0.1030 -0.2037
C 0.8539 0.3543 0.8681
C 0.3651 1.5289 1.6882
O -0.9306 1.2738 2.2260
C -1.8622 0.9641 1.2162
C -2.1362 2.1447 0.3631
N -2.3731 3.0645 -0.2958
C -1.3895 -0.2114 0.3697
H 1.1777 0.6812 -2.4478
H 1.6703 -0.9605 -2.8954
H 2.3794 -0.1916 -1.4864
H -0.5339 -1.0047 -1.8616
H 1.6338 -2.1753 -0.0533
H -0.0644 -2.6610 -0.0235
H 0.9088 -2.9367 -1.4634
H 0.9744 -0.5175 1.5286
H 1.8264 0.6016 0.4448
H 1.0075 1.7037 2.5472
H 0.3344 2.4287 1.0673
H -2.7874 0.7046 1.7282
H -2.1064 -0.3983 -0.4303
H -1.3652 -1.0894 1.0327

Rotational constants (GHz): 1.833, 0.763, 0.694